Geometry (computed, isolated molecules, Å, at the energy minimum)

31
C14H15NO
H 0.1684 1.5083 2.7597
H 0.3189 0.0585 1.7641
H -1.9187 2.0999 1.7527
C -0.0595 1.4222 -0.6276
C 0.3896 -1.0847 -0.7661
O -1.8729 -1.2815 1.7598
H -1.8973 0.2382 -0.5650
N 3.3128 -3.9663 -3.3193
C 0.6188 0.2141 -1.2292
H 0.4901 2.9483 0.8051
C -1.5156 1.1781 -0.1673
C 1.0817 -2.1622 -1.3020
H 0.9012 -3.1625 -0.9353
H -0.0233 2.2160 -1.3736
C 2.2446 -0.6682 -2.8012
C -2.3646 0.0536 1.9339
H 1.7318 1.3982 -2.6302
C 2.7299 -3.0698 -2.8737
C -1.9936 -0.7595 3.0896
H -1.0508 -0.5739 3.5873
C 0.6628 1.8796 0.6594
C 1.5509 0.3998 -2.2537
H 1.7385 1.7168 0.6121
H -2.1674 1.9683 -0.5362
C -1.5045 1.1574 1.3843
H -2.7650 -1.2250 3.6884
H -0.3322 -1.2693 0.0180
H -3.4237 0.1418 1.7122
C -0.0241 1.0947 1.7706
C 2.0131 -1.9578 -2.3202
H 2.9597 -0.5131 -3.5962

Structure: N#Cc1ccc([C@@H]2CC[C@H]([C@@H]3CO3)C2)cc1

31
C14H15NO
C -1.2882 2.3830 0.1152
H 1.3833 -4.0119 -1.5504
H 1.6132 -3.5519 0.8722
C 0.4305 1.1549 -1.0298
H 1.5271 -0.1646 1.1308
H -2.0048 2.4642 0.9219
H 1.2614 2.1045 -2.7663
H -2.0599 -1.4203 0.4828
O 1.5798 -2.0955 -0.6502
H -0.3000 -1.5223 3.1626
C -0.1737 -2.3115 1.1489
H -0.8092 -3.1328 1.4861
C 0.8047 -3.2077 -1.1159
N -0.0501 5.2207 -3.5912
H -1.8045 4.2932 -0.7302
H 1.3279 -2.0435 2.7346
C 0.5490 2.1768 -1.9573
C 0.6724 -0.1592 1.8087
C -1.1808 3.4146 -0.8088
H -0.1034 -2.9406 -1.6416
C -0.4908 1.2438 0.0200
C -0.6134 0.1291 1.0217
H 1.0530 0.2733 -1.1202
H 0.8573 0.5834 2.5836
C -0.2595 3.3120 -1.8495
C -0.9902 -1.2391 0.3959
C 0.9206 -2.9300 0.3123
H -0.7490 -1.2349 -0.6650
C 0.4284 -1.5625 2.3502
C -0.1430 4.3687 -2.8119
H -1.3882 0.4058 1.7409

Structure: N#Cc1ccc([C@@H]2CC[C@H]([C@H]3CO3)C2)cc1

28
C13H13NO
H 2.6804 -2.0107 -1.6006
C -3.5923 0.5573 0.6023
C -2.8311 1.6930 0.3296
H 3.3329 -1.5280 0.6257
C -0.8606 0.3099 0.0412
C -1.6385 -0.8185 0.3162
H -3.2997 2.6664 0.3361
H -0.8881 2.4432 -0.1580
H -1.1860 -1.8012 0.3105
C 2.4542 -0.9821 -1.3293
C -2.9909 -0.7035 0.5952
H -3.5861 -1.5800 0.8067
H 1.5212 0.1509 1.7412
C -4.9917 0.6829 0.8899
O 3.9531 1.3078 -0.5290
C 0.6064 0.1896 -0.2619
N -6.1218 0.7853 1.1227
C 2.7970 -0.7064 0.1462
C 0.9529 -0.6752 -1.4810
C 1.4428 -0.4635 0.8428
C -1.4771 1.5607 0.0532
H 1.0020 1.1950 -0.4340
H 3.0520 -0.3297 -1.9629
H 0.7149 -0.1770 -2.4190
C 3.6415 0.5305 0.3396
H 0.3686 -1.5965 -1.4418
H 0.9978 -1.4169 1.1319
H 3.9464 0.7165 1.3867

Structure: N#Cc1ccc([C@@H]2CC[C@@H](C=O)C2)cc1

27
C12H13NS
H -1.7327 -0.8880 -3.0362
C 0.9462 0.6089 0.9315
C 0.0291 -0.6319 -1.8207
C 1.7649 0.6827 2.0459
H 0.9513 1.4201 0.2141
C 0.1167 -0.4973 0.7212
N 3.2960 -0.2284 5.0651
H -2.7557 0.3047 -0.4394
H 2.4031 1.5397 2.2045
C -1.7376 0.6156 -0.6686
C 0.1307 -1.5290 1.6580
H -0.5247 0.1470 -3.8027
H -0.5073 2.6621 -3.5170
C 2.6118 -0.2880 4.1322
H -1.3486 -1.4938 -0.4249
S -0.6078 2.5623 -2.1860
H 0.4031 -1.6319 -2.0337
H -2.6101 1.3060 -2.5605
H -0.5058 -2.3910 1.5081
H 0.9499 -2.2733 3.5022
C -0.9732 -0.1238 -2.8482
C -1.6380 1.0587 -2.1424
H -1.4976 1.4319 0.0124
C -0.7582 -0.5787 -0.4993
H 0.8822 0.0450 -1.7725
C 1.7663 -0.3602 2.9764
C 0.9460 -1.4695 2.7804

Structure: N#Cc1ccc([C@@H]2CC[C@H](S)C2)cc1